Relaxed molecules, computed positions (Å). Atoms in no particular order

atom,x (Å),y (Å),z (Å)
C1,1.90,0.87,-0.74
Cl2,-2.92,1.86,1.21
C3,-0.57,0.07,-0.66
H4,1.83,1.70,-1.43
C5,-2.92,0.29,0.35
O6,1.30,-0.87,0.53
H7,-1.16,-0.58,1.34
H8,-0.66,-1.95,-0.45
N9,-1.28,-1.21,-0.76
C10,-1.55,-0.31,0.37
H11,-3.65,-0.35,0.85
H12,-0.86,0.80,-1.41
H13,4.07,0.75,-0.13
H14,3.14,-1.35,1.35
H15,-3.24,0.47,-0.67
C16,2.65,-0.67,0.68
C17,3.06,0.38,-0.07
C18,0.86,0.08,-0.35

SMILES: ClC[C@H]1N[C@@H]1c1ccco1

---

atom,x (Å),y (Å),z (Å)
C1,-0.42,-0.19,0.80
H2,-1.68,1.51,1.19
H3,-2.33,-1.07,0.38
S4,-1.82,0.09,-1.58
H5,2.67,-0.46,2.15
H6,0.44,0.93,-1.51
N7,1.40,1.12,2.49
H8,-0.32,1.07,-3.10
C9,1.69,-0.05,1.92
N10,0.60,-0.76,-2.71
H11,0.88,-1.33,-1.93
H12,1.12,-1.69,0.66
C13,0.19,1.63,2.22
C14,-1.38,-0.89,-0.12
H15,-0.03,2.58,2.69
H16,0.05,-1.33,-3.33
C17,-0.74,1.03,1.39
C18,-0.15,0.39,-2.26
H19,-0.98,-1.85,-0.43
C20,0.82,-0.74,1.08

SMILES: NCSCc1ccncc1